Conformers, calculated (isolated molecules, atoms numbered as in the SMILES, hydrogens last, machine-learned potential, ±0.1 kcal/mol):

**C/N=C(\COC(F)(F)F)[C@H]1CO1**

conformer: shape | energy above the lowest (kcal/mol)
1: N2-C3-C4-O5 -70°; C3-C4-O5-C6 178°; C4-O5-C6-F7 -59°; N2-C3-C10-C11 142° | 0.00
2: N2-C3-C4-O5 -81°; C3-C4-O5-C6 176°; C4-O5-C6-F7 59°; N2-C3-C10-C11 146° | 0.53
3: N2-C3-C4-O5 -105°; C3-C4-O5-C6 83°; C4-O5-C6-F7 -65°; N2-C3-C10-C11 152° | 1.18
4: N2-C3-C4-O5 68°; C3-C4-O5-C6 -174°; C4-O5-C6-F7 -58°; N2-C3-C10-C11 38° | 3.21
5: N2-C3-C4-O5 60°; C3-C4-O5-C6 87°; C4-O5-C6-F7 -56°; N2-C3-C10-C11 48° | 3.30

**N#CCC(=O)[C@H](O)CO**

1: C2-C3-C4-O5 -141°; C3-C4-C6-O7 170°; C4-C6-O7-H13 12°; C4-C6-C8-O9 52°; C6-C8-O9-H16 60°; hydrogen bond O7-H···O5 2.02 Å | 0.00
2: C2-C3-C4-O5 -17°; C3-C4-C6-O7 169°; C4-C6-O7-H13 14°; C4-C6-C8-O9 52°; C6-C8-O9-H16 59°; hydrogen bond O7-H···O5 2.02 Å | 1.46
3: C2-C3-C4-O5 -145°; C3-C4-C6-O7 -174°; C4-C6-O7-H13 -7°; C4-C6-C8-O9 -61°; C6-C8-O9-H16 -73°; hydrogen bond O7-H···O5 2.02 Å | 2.02
4: C2-C3-C4-O5 125°; C3-C4-C6-O7 -56°; C4-C6-O7-H13 -87°; C4-C6-C8-O9 67°; C6-C8-O9-H16 -76°; hydrogen bond O7-H···O9 2.20 Å; hydrogen bond O9-H···O5 2.28 Å | 2.32
5: C2-C3-C4-O5 1°; C3-C4-C6-O7 -52°; C4-C6-O7-H13 -87°; C4-C6-C8-O9 67°; C6-C8-O9-H16 -77°; hydrogen bond O7-H···O9 2.23 Å | 2.72

**COC(=O)c1ncc(S(=O)(=O)[C@H]2CC[C@H]2O)[nH]1**

1: C1-O2-C3-O4 0°; O2-C3-C5-N6 -4°; C7-C8-S9-O10 123°; C8-S9-C12-C13 179°; C14-C15-O16-H28 45°; hydrogen bond O16-H···O10 2.08 Å; hydrogen bond N17-H···O16 2.01 Å | 0.00
2: C1-O2-C3-O4 0°; O2-C3-C5-N6 1°; C7-C8-S9-O10 -1°; C8-S9-C12-C13 -41°; C14-C15-O16-H28 156°; hydrogen bond O16-H···O11 2.21 Å; hydrogen bond N17-H···O16 2.05 Å | 1.78
3: C1-O2-C3-O4 0°; O2-C3-C5-N6 0°; C7-C8-S9-O10 -47°; C8-S9-C12-C13 177°; C14-C15-O16-H28 48°; hydrogen bond O16-H···O10 2.10 Å | 1.89
4: C1-O2-C3-O4 0°; O2-C3-C5-N6 179°; C7-C8-S9-O10 -134°; C8-S9-C12-C13 -41°; C14-C15-O16-H28 155°; hydrogen bond O16-H···O10 2.21 Å; hydrogen bond N17-H···O16 2.05 Å | 3.08
5: C1-O2-C3-O4 0°; O2-C3-C5-N6 179°; C7-C8-S9-O10 -48°; C8-S9-C12-C13 177°; C14-C15-O16-H28 48°; hydrogen bond O16-H···O10 2.10 Å | 3.42

**CS(=O)(=O)c1ncccc1-c1ccc(F)cc1**

1: C1-S2-C5-N6 -17°; C9-C10-C11-C12 -124° | 0.00
2: C1-S2-C5-N6 -2°; C9-C10-C11-C12 -89° | 0.84
3: C1-S2-C5-N6 -124°; C9-C10-C11-C12 -117° | 3.76

**C=C[C@H]1CCCC[C@@H](NC(=O)c2oc(F)cc2C(F)(F)F)C1**

1: C1-C2-C3-C4 -3°; C7-C8-N9-C10 -159°; C8-N9-C10-O11 3°; N9-C10-C12-O13 1°; C16-C17-C18-F19 0° | 0.00
2: C1-C2-C3-C4 114°; C7-C8-N9-C10 -151°; C8-N9-C10-O11 3°; N9-C10-C12-O13 4°; C16-C17-C18-F19 -2° | 0.09
3: C1-C2-C3-C4 124°; C7-C8-N9-C10 -79°; C8-N9-C10-O11 -2°; N9-C10-C12-O13 -3°; C16-C17-C18-F19 -117° | 0.44
4: C1-C2-C3-C4 112°; C7-C8-N9-C10 -105°; C8-N9-C10-O11 -2°; N9-C10-C12-O13 -1°; C16-C17-C18-F19 -119° | 0.55
5: C1-C2-C3-C4 -6°; C7-C8-N9-C10 -78°; C8-N9-C10-O11 -2°; N9-C10-C12-O13 -1°; C16-C17-C18-F19 -1° | 0.56

**CC[C@](C)(COc1nccc(C(=O)O)c1NN)OC**

1: C1-C2-C3-C4 69°; C2-C3-C5-O6 -48°; C3-C5-O6-C7 -96°; C5-O6-C7-N8 -18°; C10-C11-C12-O13 174°; hydrogen bond N16-H···O13 1.93 Å | 0.00
2: C1-C2-C3-C4 -61°; C2-C3-C5-O6 64°; C3-C5-O6-C7 -179°; C5-O6-C7-N8 2°; C10-C11-C12-O13 -174°; hydrogen bond N16-H···O13 1.92 Å | 0.22
3: C1-C2-C3-C4 58°; C2-C3-C5-O6 70°; C3-C5-O6-C7 179°; C5-O6-C7-N8 -4°; C10-C11-C12-O13 174°; hydrogen bond N16-H···O13 1.92 Å | 1.29
4: C1-C2-C3-C4 -56°; C2-C3-C5-O6 69°; C3-C5-O6-C7 -106°; C5-O6-C7-N8 -5°; C10-C11-C12-O13 -4° | 2.21
5: C1-C2-C3-C4 -176°; C2-C3-C5-O6 174°; C3-C5-O6-C7 93°; C5-O6-C7-N8 30°; C10-C11-C12-O13 6° | 3.45